Distorted molecules, computed positions (nm) and forces (kJ/mol/nm, ±9). Atoms in the order of the SMILES, hydrogens last

C=C[C@@H](C[C@H](C=C)C(=O)OC)C(C)=O:

Energy above the relaxed shape: 230.7 kJ/mol

atom x y z Fx Fy Fz
C1 -0.3406 0.0683 0.1252 5385 639 1821
C2 -0.2688 0.0427 0.0184 -95 -562 -1692
C3 -0.1211 0.0350 0.0009 966 1889 2637
C4 -0.0790 -0.1012 -0.0427 830 -963 -435
C5 0.0759 -0.1153 -0.0553 -123 -1272 -4691
C6 0.1184 -0.2594 -0.0946 -1042 956 -2275
C7 0.1548 -0.2882 -0.2244 -753 -5311 6132
C8 0.1418 -0.0866 0.0651 1103 4687 2978
O9 0.1393 -0.1424 0.1704 369 -578 -307
O10 0.1961 0.0554 0.0616 -740 -4060 -902
C11 0.2652 0.0829 0.1796 530 1505 -113
C12 -0.0746 0.1513 -0.0955 -514 -3270 -3271
C13 -0.0510 0.2846 -0.0362 -734 -455 2663
O14 -0.0649 0.1193 -0.2197 -144 1734 4100
H15 -0.4374 0.0751 0.1282 -5060 72 -146
H16 -0.2886 0.0956 0.2195 -313 -281 -602
H17 -0.3186 0.0166 -0.0740 -390 66 -173
H18 -0.0776 0.0561 0.1068 -380 -156 -1586
H19 -0.1221 -0.1210 -0.1412 146 -127 33
H20 -0.1124 -0.1807 0.0263 -102 506 -121
H21 0.1132 -0.0516 -0.1445 -615 -580 1747
H22 0.0898 -0.3356 -0.0225 495 -92 -168
H23 0.1758 -0.3990 -0.2394 -305 1512 -165
H24 0.1731 -0.2287 -0.2992 790 3405 -3490
H25 0.1968 0.0909 0.2595 -765 130 1065
H26 0.3442 0.0153 0.2138 -46 -90 -700
H27 0.3012 0.1826 0.1536 554 -84 696
H28 0.0466 0.2773 0.0226 -1330 231 -575
H29 -0.1417 0.3152 0.0347 1983 -778 -1265
H30 -0.0443 0.3543 -0.1130 301 1329 -1193

CC#C/C=N/C(=O)Cc1cccs1:

Energy above the relaxed shape: 1087.7 kJ/mol

atom x y z Fx Fy Fz
C1 0.1227 0.2619 0.3678 -6821 -5170 3138
C2 0.1269 0.1520 0.2770 -1488 22316 21406
C3 0.1309 0.0815 0.2034 -997 -27041 -24347
C4 0.1099 -0.0549 0.1091 1715 2957 -759
N5 0.0216 -0.1563 0.1018 2449 8300 7510
C6 0.0551 -0.2290 0.0074 -7275 -2186 -4776
O7 0.1369 -0.3039 -0.0152 5647 -3712 -1279
C8 -0.0918 -0.2277 -0.0773 11936 -3568 -7626
C9 -0.0821 -0.1294 -0.1802 -4899 5801 1420
C10 -0.1897 -0.0288 -0.1537 4254 3495 -3962
C11 -0.1561 0.0989 -0.2393 1824 -5496 -387
C12 -0.0447 0.0667 -0.3289 -6203 3806 4050
S13 0.0359 -0.0612 -0.2959 1596 -6312 2153
H14 0.0728 0.3480 0.3412 -2278 1126 -749
H15 0.0926 0.2194 0.4754 519 1325 -2209
H16 0.2064 0.2982 0.3706 9193 3224 1057
H17 0.1916 -0.0389 0.0189 -2019 -894 2118
H18 -0.0501 -0.3211 -0.1601 -1500 1069 2668
H19 -0.1664 -0.2578 -0.0291 -6210 -1472 3639
H20 -0.2628 -0.0080 -0.0759 177 -1186 1
H21 -0.2176 0.1822 -0.2471 -824 1283 -225
H22 -0.0183 0.1251 -0.4046 1202 2335 -2839

SC[C@@H](Br)[C@H]1CO1:

Energy above the relaxed shape: 113.4 kJ/mol

atom x y z Fx Fy Fz
S1 -0.0737 -0.0541 0.2107 2062 -3157 3973
C2 -0.1220 0.0395 0.0881 -3784 5908 -2811
C3 -0.0772 0.0136 -0.0500 749 -1832 -1888
Br4 -0.1583 0.1300 -0.1763 -745 709 -482
C5 0.0694 0.0307 -0.0682 269 1000 409
C6 0.1552 -0.0805 -0.0520 4178 -1834 2162
O7 0.1391 -0.0281 -0.1795 -1338 -25 -651
H8 0.0582 -0.0208 0.2159 -517 -97 -59
H9 -0.1089 0.1531 0.1054 313 -1402 -61
H10 -0.2367 0.0449 0.0867 1331 -649 72
H11 -0.1028 -0.0883 -0.0876 48 575 519
H12 0.1092 0.1265 -0.0405 -43 510 -1
H13 0.1137 -0.1785 -0.0217 123 454 -706
H14 0.2688 -0.0681 -0.0146 -2646 -160 -476

CC(=O)/C=C\C(=O)OC[N+](=O)[O-]:

Energy above the relaxed shape: 636.6 kJ/mol

atom x y z Fx Fy Fz
C1 -0.0276 -0.0154 -0.2755 -247 677 568
C2 0.0038 0.1206 -0.2173 5729 5009 -1716
O3 0.1101 0.2063 -0.2762 -6146 -4826 3225
C4 -0.0727 0.1978 -0.0979 5594 -9061 2966
C5 -0.0694 0.1500 0.0333 4386 -2913 -9316
C6 0.0192 0.0326 0.0549 2463 60 3109
O7 0.1112 -0.0216 -0.0083 -3733 1542 2185
O8 0.0025 0.0159 0.2179 2079 -1843 -4195
C9 0.0870 -0.1092 0.2637 628 3473 -6865
N10 0.0185 -0.2272 0.2126 -2982 -1950 1292
O11 -0.0988 -0.2112 0.1611 3567 -1107 838
O12 0.0662 -0.3346 0.2610 -958 2012 -1739
H13 -0.0419 -0.0884 -0.1882 716 603 -1648
H14 0.0341 -0.0357 -0.3680 -135 -180 1657
H15 -0.1266 -0.0018 -0.3168 -666 -61 -80
H16 -0.1193 0.2607 -0.1478 -4555 6394 -2983
H17 -0.1230 0.1955 0.0947 -3974 3098 5858
H18 0.1917 -0.0956 0.2152 -1717 -596 1550
H19 0.0524 -0.0819 0.3512 -49 -332 5295